## Proton affinity by substituent (computed, isolated molecules, 298.15 K, machine-learned potential, ±2 kJ/mol)

substituent: molecule | product | proton affinity (kJ/mol)
trifluoromethyl: O=C(CC(F)(F)F)c1cccc(CO)c1 | OCc1cccc(C(=[OH+])CC(F)(F)F)c1 | 849
nitro: O=C(C[N+](=O)[O-])c1cccc(CO)c1 | O=[N+]([O-])CC(=[OH+])c1cccc(CO)c1 | 854
methylsulfonyl: CS(=O)(=O)CC(=O)c1cccc(CO)c1 | CS(=O)(=O)CC(=[OH+])c1cccc(CO)c1 | 873
aminomethyl: NCCC(=O)c1cccc(CO)c1 | NCCC(=[OH+])c1cccc(CO)c1 | 883
isopropyl: CC(C)CC(=O)c1cccc(CO)c1 | CC(C)CC(=[OH+])c1cccc(CO)c1 | 886
ethynyl: C#CCC(=O)c1cccc(CO)c1 | C#CCC(=[OH+])c1cccc(CO)c1 | 886
mercapto: O=C(CS)c1cccc(CO)c1 | OCc1cccc(C(=[OH+])CS)c1 | 888
vinyl: C=CCC(=O)c1cccc(CO)c1 | C=CCC(=[OH+])c1cccc(CO)c1 | 894
benzyl: O=C(CCc1ccccc1)c1cccc(CO)c1 | OCc1cccc(C(=[OH+])CCc2ccccc2)c1 | 895
phenyl: O=C(Cc1ccccc1)c1cccc(CO)c1 | OCc1cccc(C(=[OH+])Cc2ccccc2)c1 | 901
carboxy: O=C(O)CC(=O)c1cccc(CO)c1 | O=C(O)CC(=[OH+])c1cccc(CO)c1 | 902
acetyl: CC(=O)CC(=O)c1cccc(CO)c1 | CC(=O)CC(=[OH+])c1cccc(CO)c1 | 907